Vibrations, computed (gas phase, harmonic)

C=C[C@@H](N/C=C/OC(C)=O)[S@](C)=O, C8H13NO3S:

Vibrational wavenumbers, cm⁻¹: 22, 40, 57, 60, 85, 88, 103, 160, 178, 204, 214, 248, 275, 326, 354, 374, 381, 408, 457, 538, 583, 600, 628, 667, 690, 755, 804, 848, 907, 943, 948, 952, 955, 969, 1013, 1023, 1070, 1077, 1095, 1142, 1168, 1232, 1257, 1280, 1306, 1321, 1328, 1334, 1343, 1411, 1459, 1462, 1469, 1481, 1488, 1515, 1682, 1734, 1805, 2971, 3053, 3067, 3142, 3149, 3162, 3166, 3174, 3183, 3196, 3245, 3257, 3462
Zero-point energy: 542 kJ/mol
Entropy at 298.15 K (vibrations below 60 cm^-1 counted as 60): 527.4 J/(mol K)
Rotational constants (GHz): 1.587, 0.291, 0.263

C=C[C@@H](N/C=C\OC(F)(F)F)C(=O)OC, C8H10F3NO3:

Vibrational wavenumbers, cm⁻¹: 13, 25, 36, 47, 64, 82, 92, 137, 156, 174, 209, 256, 288, 329, 344, 400, 418, 444, 474, 508, 587, 624, 641, 658, 683, 709, 724, 760, 810, 898, 912, 924, 950, 960, 1016, 1044, 1073, 1144, 1177, 1186, 1202, 1208, 1213, 1234, 1265, 1285, 1305, 1316, 1327, 1357, 1414, 1458, 1480, 1497, 1499, 1508, 1688, 1744, 1799, 3068, 3070, 3145, 3154, 3160, 3186, 3206, 3240, 3257, 3573
Zero-point energy: 483 kJ/mol
Entropy at 298.15 K (vibrations below 60 cm^-1 counted as 60): 538.5 J/(mol K)
Rotational constants (GHz): 1.136, 0.242, 0.214

C=C[C@@H](N/C=C/OC(F)(F)F)C1CCC1, C10H14F3NO:

Vibrational wavenumbers, cm⁻¹: 20, 31, 50, 70, 79, 83, 101, 136, 163, 229, 265, 296, 301, 361, 384, 414, 444, 453, 458, 509, 571, 628, 630, 680, 688, 721, 771, 785, 827, 899, 912, 926, 938, 943, 945, 964, 996, 1014, 1026, 1075, 1110, 1149, 1162, 1190, 1202, 1207, 1231, 1246, 1256, 1258, 1261, 1274, 1289, 1299, 1304, 1314, 1330, 1338, 1362, 1398, 1460, 1482, 1491, 1515, 1520, 1689, 1732, 3010, 3027, 3058, 3063, 3070, 3120, 3125, 3136, 3137, 3144, 3195, 3235, 3248, 3616
Zero-point energy: 610 kJ/mol
Entropy at 298.15 K (vibrations below 60 cm^-1 counted as 60): 528.5 J/(mol K)
Rotational constants (GHz): 1.200, 0.237, 0.222

C=C[C@@H](N/C=C/OC(F)(F)F)OC(C)=O, C8H10F3NO3:

Vibrational wavenumbers, cm⁻¹: 15, 36, 48, 52, 60, 76, 81, 103, 151, 198, 234, 274, 305, 334, 361, 414, 440, 455, 503, 554, 571, 602, 614, 629, 645, 670, 687, 736, 817, 902, 918, 945, 951, 962, 1013, 1025, 1035, 1071, 1074, 1125, 1167, 1209, 1233, 1258, 1286, 1306, 1316, 1329, 1355, 1374, 1386, 1413, 1452, 1479, 1487, 1534, 1700, 1738, 1799, 3066, 3098, 3141, 3163, 3181, 3183, 3206, 3224, 3258, 3605
Zero-point energy: 482 kJ/mol
Entropy at 298.15 K (vibrations below 60 cm^-1 counted as 60): 539.1 J/(mol K)
Rotational constants (GHz): 1.055, 0.287, 0.252

C=C[C@@H](N/C=C\OC(F)(F)F)OC(C)=O, C8H10F3NO3:

Vibrational wavenumbers, cm⁻¹: 13, 26, 41, 52, 66, 72, 83, 111, 136, 184, 216, 254, 280, 369, 414, 432, 446, 496, 512, 556, 593, 614, 625, 631, 657, 681, 701, 721, 764, 902, 915, 920, 941, 963, 1015, 1025, 1035, 1072, 1074, 1124, 1178, 1201, 1211, 1263, 1270, 1283, 1309, 1319, 1358, 1378, 1413, 1418, 1454, 1479, 1488, 1518, 1701, 1748, 1798, 3066, 3100, 3141, 3164, 3182, 3184, 3226, 3260, 3260, 3581
Zero-point energy: 483 kJ/mol
Entropy at 298.15 K (vibrations below 60 cm^-1 counted as 60): 539.2 J/(mol K)
Rotational constants (GHz): 0.980, 0.266, 0.237

C=C[C@@H](N/C=C/OC(F)(F)F)OC(F)(F)F, C7H7F6NO2:

Vibrational wavenumbers, cm⁻¹: 14, 21, 32, 54, 60, 78, 98, 120, 177, 210, 228, 306, 329, 352, 376, 438, 449, 463, 495, 523, 556, 607, 622, 630, 662, 669, 688, 699, 728, 807, 866, 901, 941, 966, 973, 1007, 1026, 1073, 1153, 1174, 1207, 1223, 1234, 1258, 1270, 1292, 1319, 1325, 1339, 1343, 1363, 1408, 1453, 1523, 1696, 1752, 3082, 3161, 3195, 3204, 3210, 3256, 3574
Zero-point energy: 396 kJ/mol
Entropy at 298.15 K (vibrations below 60 cm^-1 counted as 60): 538.2 J/(mol K)
Rotational constants (GHz): 0.856, 0.211, 0.181